# Bond dissociation enthalpies (calculated, gas phase, 298.15 K, some bonds left out, ±2 kJ/mol)

## CN(C)CC(=NO)c1cc[nH]c1

bond: radicals formed | bond dissociation enthalpy (kJ/mol)
- C-H: CN(C)CC(=NO)c1c[c][nH]c1 + hydrogen atom, [H] | 501.6
- C-H: CN(C)CC(=NO)c1[c][nH]cc1 + hydrogen atom, [H] | 500.1
- C-H: CN(C)CC(=NO)c1[c]c[nH]c1 + hydrogen atom, [H] | 498.8
- C-C: CN(C)C[C]=NO + [c]1cc[nH]c1 | 497.0
- N-H: CN(C)CC(=NO)C1=C[N]C=C1 + hydrogen atom, [H] | 391.1
- C-H: [CH2]N(C)CC(=NO)c1cc[nH]c1 + hydrogen atom, [H] | 385.2
- C-H: CN(C)[CH]C(=NO)c1cc[nH]c1 + hydrogen atom, [H] | 362.2
- O-H: CN(C)CC(=N[O])c1cc[nH]c1 + hydrogen atom, [H] | 345.8
- C-N: methyl radical, [CH3] + C[N]CC(=NO)c1cc[nH]c1 | 331.6
- C-N: C[N]C + [CH2]C(=NO)c1cc[nH]c1 | 287.9
- N-O: CN(C)CC(=[N])c1cc[nH]c1 + hydroxyl radical, [OH] | 261.8

## CN(C)CC(=O)C1CCCN1

- C-H: CN(C)CC(=O)C1C[CH]CN1 + hydrogen atom, [H] | 409.8
- C-H: CN(C)CC(=O)C1[CH]CCN1 + hydrogen atom, [H] | 407.5
- C-H: [CH2]N(C)CC(=O)C1CCCN1 + hydrogen atom, [H] | 391.7
- N-H: CN(C)CC(=O)C1CCC[N]1 + hydrogen atom, [H] | 389.1
- C-H: CN(C)CC(=O)C1CC[CH]N1 + hydrogen atom, [H] | 381.4
- C-N: methyl radical, [CH3] + C[N]CC(=O)C1CCCN1 | 328.9
- C-C: CN(C)C[C]=O + [CH]1CCCN1 | 314.1
- C-C: [CH2]N(C)C + O=[C]C1CCCN1 | 312.4
- C-N: C[N]C + [CH2]C(=O)C1CCCN1 | 304.6
- C-H: CN(C)CC(=O)[C]1CCCN1 + hydrogen atom, [H] | 300.6

## CN(C)CC(=O)Nc1nnc(F)o1

- C-F: CN(C)CC(=O)Nc1nn[c]o1 + fluorine atom, [F] | 546.4
- C-N: CN(C)CC([NH])=O + Fc1nn[c]o1 | 512.7
- N-H: CN(C)CC(=O)[N]c1nnc(F)o1 + hydrogen atom, [H] | 410.2
- C-H: [CH2]N(C)CC(=O)Nc1nnc(F)o1 + hydrogen atom, [H] | 395.5
- C-C: [CH2]N(C)C + O=[C]Nc1nnc(F)o1 | 351.0
- C-H: CN(C)[CH]C(=O)Nc1nnc(F)o1 + hydrogen atom, [H] | 340.4
- C-N: CN(C)C[C]=O + [NH]c1nnc(F)o1 | 334.4
- C-N: methyl radical, [CH3] + C[N]CC(=O)Nc1nnc(F)o1 | 330.2
- C-N: C[N]C + [CH2]C(=O)Nc1nnc(F)o1 | 323.0

## CN(C)CC(C#N)OCn1nnc(Br)n1

- C-C: CN(C)C[CH]OCn1nnc(Br)n1 + [C]#N | 479.8
- C-H: CN(C)CC(C#N)O[CH]n1nnc(Br)n1 + hydrogen atom, [H] | 415.3
- C-N: [CH2]OC(C#N)CN(C)C + BrC1=N[N]N=N1 | 409.9
- C-H: [CH2]N(C)CC(C#N)OCn1nnc(Br)n1 + hydrogen atom, [H] | 398.6
- C-H: CN(C)C[C](C#N)OCn1nnc(Br)n1 + hydrogen atom, [H] | 375.8
- C-H: CN(C)[CH]C(C#N)OCn1nnc(Br)n1 + hydrogen atom, [H] | 372.1
- C-Br: CN(C)CC(C#N)OCn1n[c]nn1 + bromine atom, [Br] | 363.1
- C-N: C[N]C + [CH2]C(C#N)OCn1nnc(Br)n1 | 347.0
- C-N: methyl radical, [CH3] + C[N]CC(C#N)OCn1nnc(Br)n1 | 335.0
- C-O: CN(C)CC([O])C#N + [CH2]n1nnc(Br)n1 | 331.0
- C-O: CN(C)C[CH]C#N + [O]Cn1nnc(Br)n1 | 327.2
- C-C: [CH2]N(C)C + N#C[CH]OCn1nnc(Br)n1 | 314.2